Isomers of C60 with a closed shell (machine-learned potential, ±0.17 eV), calculated

cage,pairs of pentagons that share an edge,roundness (shortest over longest axis),energy above the lowest C60 cage with a closed shell (eV)
C60 no. 1803,3,0.99,2.48
C60 no. 1714,5,0.86,4.51
C60 no. 1752,5,0.81,4.84
C60 no. 1289,6,0.76,5.48
C60 no. 1793,6,0.86,5.67
C60 no. 1649,6,0.81,6.04
C60 no. 1168,7,0.74,6.28
C60 no. 1125,7,0.66,6.71
C60 no. 1255,7,0.68,7.07
C60 no. 899,7,0.69,7.13
C60 no. 631,8,0.71,7.35
C60 no. 1250,7,0.67,7.44
C60 no. 1073,8,0.75,7.52
C60 no. 273,9,0.72,7.81
C60 no. 658,8,0.67,7.98
C60 no. 396,9,0.64,8.24
C60 no. 1448,8,0.71,8.46
C60 no. 468,9,0.65,8.59
C60 no. 681,9,0.75,8.62
C60 no. 420,9,0.66,8.68
C60 no. 1492,9,0.74,8.72
C60 no. 483,9,0.62,8.76
C60 no. 217,9,0.65,8.82
C60 no. 1230,9,0.69,8.85
C60 no. 518,9,0.63,9.21
C60 no. 335,9,0.61,9.67
C60 no. 505,11,0.64,10.50
C60 no. 436,11,0.63,10.67
C60 no. 95,11,0.56,10.82
C60 no. 1198,10,0.55,12.72